Bond dissociation enthalpy by substituent, calculated (isolated molecules, 298.15 K, ±0.6 kcal/mol):

substituent	molecule	product	bond dissociation enthalpy (kcal/mol)
dimethylamino	CN(C)CC(=O)Nc1cccc(C2CC2)c1	CN(C)CC(=O)[N]c1cccc(C2CC2)c1 + [H]	101.6
mercapto	O=C(CS)Nc1cccc(C2CC2)c1	O=C(CS)[N]c1cccc(C2CC2)c1 + [H]	98.0
cyclopropyl	O=C(CC1CC1)Nc1cccc(C2CC2)c1	O=C(CC1CC1)[N]c1cccc(C2CC2)c1 + [H]	96.2
methylsulfonyl	CS(=O)(=O)CC(=O)Nc1cccc(C2CC2)c1	CS(=O)(=O)CC(=O)[N]c1cccc(C2CC2)c1 + [H]	97.3
nitro	O=C(C[N+](=O)[O-])Nc1cccc(C2CC2)c1	O=C(C[N+](=O)[O-])[N]c1cccc(C2CC2)c1 + [H]	98.4
cyano	N#CCC(=O)Nc1cccc(C2CC2)c1	N#CCC(=O)[N]c1cccc(C2CC2)c1 + [H]	101.2
vinyl	C=CCC(=O)Nc1cccc(C2CC2)c1	C=CCC(=O)[N]c1cccc(C2CC2)c1 + [H]	97.9
bromo	O=C(CBr)Nc1cccc(C2CC2)c1	O=C(CBr)[N]c1cccc(C2CC2)c1 + [H]	97.7
amino	NCC(=O)Nc1cccc(C2CC2)c1	NCC(=O)[N]c1cccc(C2CC2)c1 + [H]	97.7
isopropyl	CC(C)CC(=O)Nc1cccc(C2CC2)c1	CC(C)CC(=O)[N]c1cccc(C2CC2)c1 + [H]	96.3
carbamoyl	NC(=O)CC(=O)Nc1cccc(C2CC2)c1	NC(=O)CC(=O)[N]c1cccc(C2CC2)c1 + [H]	98.0
chloro	O=C(CCl)Nc1cccc(C2CC2)c1	O=C(CCl)[N]c1cccc(C2CC2)c1 + [H]	101.7